Distorted molecules: calculated positions (Å) and forces (eV/Å, ±0.009); atoms in the order of the SMILES, hydrogens last

CC(C)(C)C(=O)CCC(=O)C(F)(F)F:

Energy above the relaxed shape: 10.533 eV

atom,x (Å),y (Å),z (Å),Fx (eV/Å),Fy (eV/Å),Fz (eV/Å)
C1,-1.215,1.739,0.249,-9.824,8.784,-9.739
C2,-0.376,1.236,1.075,9.926,-0.696,4.644
C3,0.648,2.371,1.321,-1.807,-1.010,11.039
C4,-0.969,0.693,2.265,-2.300,1.384,4.804
C5,0.443,0.200,0.365,-14.996,-2.166,5.107
O6,1.459,0.255,0.014,15.012,1.638,-5.174
C7,-0.315,-1.104,0.244,-0.899,-0.765,5.133
C8,0.322,-1.913,-0.711,5.599,-5.222,5.259
C9,0.112,-1.432,-1.922,4.488,-1.465,-7.552
O10,-0.496,-0.546,-2.310,-4.397,4.963,-1.040
C11,1.062,-1.958,-3.114,6.574,-6.720,1.362
F12,0.983,-3.554,-3.158,-0.746,3.921,0.133
F13,1.221,-1.598,-4.317,-2.241,1.005,-0.493
F14,2.594,-1.963,-2.749,-3.661,0.592,0.497
H15,-1.916,1.165,-0.233,-2.055,-2.526,-0.264
H16,-0.990,2.225,-0.722,2.203,-0.581,0.076
H17,-1.930,2.758,0.304,1.492,-2.230,2.018
H18,1.579,2.242,2.330,-2.441,-0.723,-2.895
H19,0.078,3.092,2.030,0.709,-0.307,-1.980
H20,1.228,2.766,0.662,2.732,2.322,-4.737
H21,-0.232,0.650,3.170,-0.928,-1.768,-1.832
H22,-1.852,-0.026,1.995,2.082,0.802,1.229
H23,-1.483,1.574,2.823,-0.043,-0.973,-1.411
H24,-0.287,-1.620,1.303,0.629,0.940,-1.696
H25,-1.377,-1.155,0.176,-0.868,0.893,-0.712
H26,1.568,-2.218,-0.425,-3.257,1.674,-1.304
H27,0.069,-2.919,-0.577,-0.983,-1.767,-0.470

Bond to hydrogen, length, relaxed length, force on H away from its neighbour:
C1–H15 1.026 1.090 2.941
C1–H16 1.109 1.089 0.126
C1–H17 1.246 1.091 -2.591
C3–H18 1.379 1.090 -3.699
C3–H19 1.161 1.091 -1.748
C3–H20 0.963 1.087 5.842
C4–H21 1.168 1.091 -1.940
C4–H22 1.170 1.090 -2.347
C4–H23 1.163 1.090 -1.395
C7–H24 1.178 1.092 -1.921
C7–H25 1.065 1.088 0.868
C8–H26 1.314 1.090 -3.760
C8–H27 1.046 1.092 1.877

CO[C@H]1C=C[C@@H](C(C)=O)C=C1:

Energy above the relaxed shape: 1.886 eV

atom,x (Å),y (Å),z (Å),Fx (eV/Å),Fy (eV/Å),Fz (eV/Å)
C1,-2.180,1.035,0.565,1.168,-1.489,0.189
O2,-2.044,0.072,1.679,-2.604,1.612,-2.246
C3,-0.968,-0.757,1.488,1.182,-0.228,4.284
C4,-0.852,-1.504,0.291,-0.506,-2.115,-2.706
C5,0.226,-1.631,-0.497,-0.543,1.092,-1.122
C6,1.445,-0.748,-0.278,1.422,-4.016,-2.425
C7,1.851,0.044,-1.562,-11.768,3.244,6.886
C8,0.817,1.161,-1.883,0.333,-0.764,0.279
O9,2.785,-0.103,-2.110,10.935,-2.078,-6.519
C10,1.373,0.019,0.901,-1.373,2.871,4.900
C11,0.236,0.047,1.765,4.750,0.076,-2.198
H12,-2.175,0.561,-0.466,0.019,0.281,1.332
H13,-1.330,1.708,0.659,-0.099,0.249,-0.324
H14,-3.095,1.536,0.720,-0.923,0.548,0.209
H15,-1.133,-1.468,2.368,0.506,0.428,-0.991
H16,-1.715,-2.106,0.011,-0.065,0.098,0.097
H17,0.089,-2.186,-1.472,0.570,0.443,1.350
H18,2.328,-1.477,-0.216,-0.822,0.842,0.149
H19,1.121,1.729,-2.723,0.439,0.547,-0.761
H20,-0.128,0.717,-2.103,-0.717,-0.537,-0.262
H21,0.607,1.806,-1.046,0.316,0.162,0.453
H22,2.315,0.649,1.183,-1.900,-1.125,-0.453
H23,0.322,0.644,2.668,-0.321,-0.139,-0.121

Bond to hydrogen, length, relaxed length, force on H away from its neighbour:
C1–H12 1.135 1.093 -1.328
C1–H13 1.088 1.093 0.049
C1–H14 1.055 1.086 1.092
C3–H15 1.143 1.093 -1.102
C4–H16 1.089 1.084 -0.028
C5–H17 1.130 1.084 -1.451
C6–H18 1.147 1.094 -1.160
C8–H19 1.059 1.085 1.023
C8–H20 1.067 1.091 0.912
C8–H21 1.077 1.090 0.387
C10–H22 1.168 1.084 -2.249
C11–H23 1.086 1.084 -0.202